## Calculated isomers (isolated molecules, 298.15 K)

### C11H13N4OP (±0.03 eV)

isomer: enthalpy above the lowest of these (eV)
CP(C)n1nnnc1C(=O)Cc1ccccc1: 1.668
C[P@@](CCC(=O)c1cncnc1)c1ncc[nH]1: 0.921
C[P@@](CNC(=O)c1ccncn1)c1cc[nH]c1: 0.554
CC(=O)Nc1ccc2nc(P(C)C)cnc2n1: 0.000

### C10H14O2 (±0.01 eV)

CC(=O)/C=C(/CC(C)=O)C1CC1: 0.098
CC(=O)/C=C(\CC(C)=O)C1CC1: 0.000

### C14H24S (±0.011 eV)

C1CCC[C@H]2C[C@@H]3CCS[C@H]3C[C@H]2CC1: 0.068
C1CCC[C@H]2C[C@@H]3CCS[C@@H]3C[C@H]2CC1: 0.025
C1CCC[C@@H]2C[C@@H]3SCC[C@H]3C[C@H]2CC1: 0.012
C1CCC[C@@H]2C[C@H]3SCC[C@H]3C[C@H]2CC1: 0.000

### C9H13NO (±0.009 eV)

N#CCCO/C=C\C1CCC1: 0.063
N#CCCO/C=C/C1CCC1: 0.000

### C14H15NO (±0.011 eV)

N#C[C@@H]1C[C@H](Cc2ccccc2)CCC1=O: 0.037
N#C[C@@H]1C[C@@H](Cc2ccccc2)CCC1=O: 0.000

### C12H14OS (±0.01 eV)

C=C[C@@H](Cc1ccccc1)O/C=C/S: 0.078
C=C[C@@H](Cc1ccccc1)O/C=C\S: 0.000